Conformers, computed (gas phase, atoms numbered as in the SMILES, hydrogens last, ±0.1 kcal/mol):

O/N=C\[C@H](O)Cc1ccccc1C#C[C@@]1(Br)CO1:

| conformer | shape | energy above the lowest (kcal/mol) |
| --- | --- | --- |
| 1 | H19-O1-N2-C3 -179°; N2-C3-C4-O5 -60°; C3-C4-O5-H22 60°; C3-C4-C6-C7 -173°; C4-C6-C7-C8 -97°; hydrogen bond O5-H···O1 2.09 Å | 0.00 |
| 2 | H19-O1-N2-C3 -180°; N2-C3-C4-O5 -59°; C3-C4-O5-H22 55°; C3-C4-C6-C7 59°; C4-C6-C7-C8 77°; hydrogen bond O5-H···O1 2.03 Å | 0.75 |
| 3 | H19-O1-N2-C3 -176°; N2-C3-C4-O5 -158°; C3-C4-O5-H22 67°; C3-C4-C6-C7 63°; C4-C6-C7-C8 84° | 0.76 |
| 4 | H19-O1-N2-C3 180°; N2-C3-C4-O5 -60°; C3-C4-O5-H22 57°; C3-C4-C6-C7 -62°; C4-C6-C7-C8 104°; hydrogen bond O5-H···O1 2.07 Å | 1.02 |

O/N=C/[C@H](O)c1ccnnn1:

| conformer | shape | energy above the lowest (kcal/mol) |
| --- | --- | --- |
| 1 | H12-O1-N2-C3 -180°; N2-C3-C4-O5 -3°; C3-C4-O5-H15 6°; C3-C4-C6-C7 119°; hydrogen bond O5-H···N2 2.03 Å | 0.00 |
| 2 | H12-O1-N2-C3 -176°; N2-C3-C4-O5 -133°; C3-C4-O5-H15 -126°; C3-C4-C6-C7 -55°; hydrogen bond O5-H···N11 1.98 Å | 0.67 |